**Tautomers, calculated (gas phase, 298.15 K, ±1.5 to 4 kJ/mol)**

tautomer A: tautomer B | ΔH (A to B) (kJ/mol) | ΔG (A to B) (kJ/mol) | B at equilibrium (%)
- CNCc1nc[nH]n1: CNCc1nnc[nH]1 | 16.1 | 16.6 | <1
- CNCc1ncn[nH]1: CNCc1nnc[nH]1 | 23.2 | 22.7 | <1
- CNN(C=C(N)O)c1nnon1: CNN(CC(N)=O)c1nnon1 | -89.8 | -91.6 | >99
- CNN(CC(=N)O)c1nnon1: CNN(CC(N)=O)c1nnon1 | -64.6 | -67.6 | >99
- CN=NC1=C(Br)N=C(C(CCl)S(C)(=O)=O)NN1: CNNc1nnc(C(CCl)S(C)(=O)=O)nc1Br | -93.7 | -93.9 | >99
- CNN=c1[nH]nc(C(CCl)S(C)(=O)=O)nc1Br: CNNc1nnc(C(CCl)S(C)(=O)=O)nc1Br | -22.4 | -23.1 | >99
- CN=NC1=C(Br)NC(C(CCl)S(C)(=O)=O)=NN1: CNNc1nnc(C(CCl)S(C)(=O)=O)nc1Br | -63.8 | -65.7 | >99
- C=C(O)c1ccc2c(c1)OC(S(=O)(=O)NC)C2: CNS(=O)(=O)C1Cc2ccc(C(C)=O)cc2O1 | -52.5 | -53.9 | >99
- CNS(=O)(=O)C1C=c2ccc(=C(C)O)cc2O1: CNS(=O)(=O)C1Cc2ccc(C(C)=O)cc2O1 | -107.6 | -107.3 | >99
- CNS(=O)(=O)C1C=C2C=CC(C(C)=O)C=C2O1: CNS(=O)(=O)C1Cc2ccc(C(C)=O)cc2O1 | -114.3 | -112.2 | >99
- C=C(O)C1C=CC2=CC(S(=O)(=O)NC)OC2=C1: CNS(=O)(=O)C1Cc2ccc(C(C)=O)cc2O1 | -160.6 | -160.6 | >99
- CNS(=O)(=O)c1c(F)c(CCl)c2c(=S)nc(N)[nH]c2c1Cl: CNS(=O)(=O)c1c(F)c(CCl)c2c(S)nc(N)nc2c1Cl | -19.6 | -19.2 | >99
- CNS(=O)(=O)c1c(F)c(CCl)c2c(=S)[nH]c(N)nc2c1Cl: CNS(=O)(=O)c1c(F)c(CCl)c2c(S)nc(N)nc2c1Cl | 3.1 | 2.2 | 29
- CNS(=O)(=O)c1c(F)c(CCl)c2c(=S)[nH]c(=N)[nH]c2c1Cl: CNS(=O)(=O)c1c(F)c(CCl)c2c(S)nc(N)nc2c1Cl | -22.1 | -21.9 | >99
- CNS(=O)(=O)c1c(F)c(CCl)c2c(S)nc(=N)[nH]c2c1Cl: CNS(=O)(=O)c1c(F)c(CCl)c2c(S)nc(N)nc2c1Cl | -47.8 | -48.1 | >99
- CNS(=O)(=O)C1=C(NN)C(=C(C(N)=O)[N+](=O)[O-])ON1: CNS(=O)(=O)c1noc(C(C(N)=O)[N+](=O)[O-])c1NN | -74.8 | -75.7 | >99
- CNS(=O)(=O)c1noc(C(C(=N)O)=[N+]([O-])O)c1NN: CNS(=O)(=O)c1noc(C(C(N)=O)[N+](=O)[O-])c1NN | -95.9 | -95.5 | >99
- CNS(=O)(=O)C1=NOC(=C(C(=N)O)[N+](=O)[O-])C1NN: CNS(=O)(=O)c1noc(C(C(N)=O)[N+](=O)[O-])c1NN | -130.0 | -129.6 | >99
- CNS(=O)(=O)C1=NOC(=C(C(N)=O)[N+](=O)[O-])C1NN: CNS(=O)(=O)c1noc(C(C(N)=O)[N+](=O)[O-])c1NN | -68.4 | -66.0 | >99
- CNC1=C(F)C(OC)=NC1C(=O)O: CNc1c(C(=O)O)[nH]c(OC)c1F | 1.8 | -1.8 | 67
- CN=C1C(F)C(OC)=NC1C(=O)O: CNc1c(C(=O)O)[nH]c(OC)c1F | -26.6 | -28.2 | >99
- CNC1=C(F)C(OC)=NC1=C(O)O: CNc1c(C(=O)O)[nH]c(OC)c1F | -55.3 | -59.7 | >99
- CN=C1C(=C(O)O)N=C(OC)C1F: CNc1c(C(=O)O)[nH]c(OC)c1F | -53.5 | -57.9 | >99
- C=C1NSC(=NC(=O)c2cc(Cl)cc(NN)c2OC)C1NC: CNc1c(C)nsc1NC(=O)c1cc(Cl)cc(NN)c1OC | -148.4 | -152.2 | >99
- C=C1NSC(NC(=O)c2cc(Cl)cc(NN)c2OC)=C1NC: CNc1c(C)nsc1NC(=O)c1cc(Cl)cc(NN)c1OC | -118.0 | -118.7 | >99
- C=C1NSC(N=C(O)c2cc(Cl)cc(NN)c2OC)=C1NC: CNc1c(C)nsc1NC(=O)c1cc(Cl)cc(NN)c1OC | -165.2 | -168.3 | >99
- CNc1c(C)[nH]sc1=NC(=O)c1cc(Cl)cc(NN)c1OC: CNc1c(C)nsc1NC(=O)c1cc(Cl)cc(NN)c1OC | -42.2 | -43.8 | >99